Computed conformers of NC[C@H]1CCCOC[C@@H](/C=N/O)C1 (isolated molecules, atoms numbered as in the SMILES, hydrogens last, ±0.1 kcal/mol):

| conformer | shape | energy above the lowest (kcal/mol) |
| --- | --- | --- |
| 1 | H14-N1-C2-C3 -71°; N1-C2-C3-C4 170°; C8-C9-C10-N11 -109°; C10-N11-O12-H29 179° | 0.00 |
| 2 | H14-N1-C2-C3 -80°; N1-C2-C3-C4 59°; C8-C9-C10-N11 -112°; C10-N11-O12-H29 179° | 0.41 |
| 3 | H14-N1-C2-C3 65°; N1-C2-C3-C4 171°; C8-C9-C10-N11 2°; C10-N11-O12-H29 -179° | 1.14 |
| 4 | H14-N1-C2-C3 57°; N1-C2-C3-C4 58°; C8-C9-C10-N11 -114°; C10-N11-O12-H29 179° | 1.59 |
| 5 | H14-N1-C2-C3 63°; N1-C2-C3-C4 169°; C8-C9-C10-N11 -113°; C10-N11-O12-H29 180° | 1.97 |